**Calculated geometry and vibrations (gas phase, Å, at the energy minimum)**

**O[C@@H]([C@H]1CCNCS1)[C@]1(F)CS1, C7H12FNOS2**

Vibrational wavenumbers, cm⁻¹: 14, 78, 104, 155, 177, 218, 220, 288, 308, 354, 370, 384, 428, 454, 483, 516, 557, 611, 646, 666, 687, 744, 801, 845, 880, 910, 919, 931, 970, 998, 1022, 1070, 1087, 1096, 1145, 1152, 1204, 1216, 1223, 1278, 1298, 1310, 1322, 1338, 1349, 1377, 1390, 1405, 1443, 1467, 1473, 1478, 1497, 1509, 3022, 3041, 3049, 3071, 3079, 3081, 3102, 3138, 3140, 3241, 3512, 3712
Zero-point energy: 509 kJ/mol
Entropy at 298.15 K (vibrations below 60 cm^-1 counted as 60): 448.6 J/(mol K)
Rotational constants (GHz): 1.418, 0.480, 0.444

24
C7H12FNOS2
H 1.41 -0.73 -0.96
S -0.94 1.23 1.17
H 0.90 1.72 -0.18
C -0.51 0.91 -1.55
C -2.38 0.20 0.66
H -3.18 0.50 1.33
O 0.30 -1.48 0.53
F 3.02 0.86 0.32
H 2.62 -2.22 1.44
S 2.10 -0.12 2.66
N -2.79 0.34 -0.71
H -2.14 0.04 -2.66
H -0.83 1.93 -1.76
H 0.06 -1.22 1.43
H -3.10 1.29 -0.87
H -1.45 -1.04 -1.45
H -2.14 -0.85 0.83
C 3.01 -1.22 1.52
C 2.26 -0.13 0.87
C -1.73 -0.00 -1.65
C 0.20 0.88 -0.20
H 4.08 -1.11 1.54
H 0.21 0.63 -2.33
C 1.03 -0.40 0.02

**O[C@@H]([C@@H]1CCNN1)n1ncc(C(F)F)n1, C7H11F2N5O**

Vibrational wavenumbers, cm⁻¹: 17, 39, 56, 74, 94, 135, 164, 226, 236, 295, 357, 380, 400, 470, 512, 564, 600, 649, 678, 695, 710, 721, 814, 832, 853, 880, 883, 915, 932, 960, 990, 1020, 1044, 1048, 1086, 1101, 1111, 1134, 1147, 1150, 1198, 1232, 1255, 1278, 1298, 1320, 1328, 1330, 1354, 1364, 1381, 1383, 1421, 1437, 1441, 1468, 1477, 1503, 1517, 1543, 1576, 3051, 3075, 3078, 3117, 3118, 3128, 3132, 3291, 3509, 3536, 3637
Zero-point energy: 543 kJ/mol
Entropy at 298.15 K (vibrations below 60 cm^-1 counted as 60): 481.4 J/(mol K)
Rotational constants (GHz): 0.983, 0.427, 0.356

26
C7H11F2N5O
H 0.93 -2.95 2.33
H -2.65 0.51 0.63
C -1.14 1.55 -0.60
N 1.35 0.18 -0.02
O 1.63 -0.37 -2.28
C 1.14 0.59 -1.42
C -0.34 0.87 -1.72
N -1.03 -0.41 -2.01
H 1.73 1.49 -1.50
C 1.95 0.28 1.98
H -1.34 -1.16 -0.23
H -1.44 2.56 -0.87
H -0.33 1.47 -2.64
N 0.83 -0.92 0.49
F 1.49 -1.82 3.87
C 1.20 -0.88 1.77
C 0.78 -1.95 2.72
N 2.03 0.94 0.83
H 2.43 0.64 2.87
N -1.92 -0.70 -0.92
C -2.34 0.61 -0.41
H -0.55 1.62 0.32
F -0.53 -1.81 3.03
H -1.61 -0.30 -2.83
H -3.19 0.95 -0.99
H 0.89 -0.99 -2.40

**O[C@@H]([C@@H]1CCOC1)[C@@H]1CCCO1, C9H16O3**

Vibrational wavenumbers, cm⁻¹: 29, 35, 79, 83, 131, 219, 262, 269, 303, 305, 417, 447, 477, 585, 598, 641, 681, 708, 821, 869, 887, 895, 925, 949, 958, 961, 977, 999, 1027, 1038, 1072, 1091, 1110, 1122, 1143, 1162, 1177, 1210, 1218, 1224, 1248, 1265, 1274, 1285, 1305, 1315, 1327, 1332, 1349, 1357, 1362, 1372, 1393, 1404, 1412, 1452, 1492, 1493, 1505, 1514, 1529, 1534, 2960, 3010, 3014, 3017, 3042, 3048, 3062, 3065, 3074, 3111, 3119, 3119, 3121, 3128, 3133, 3800
Zero-point energy: 655 kJ/mol
Entropy at 298.15 K (vibrations below 60 cm^-1 counted as 60): 445.7 J/(mol K)
Rotational constants (GHz): 2.367, 0.480, 0.455

28
C9H16O3
C -1.05 3.17 0.15
H -0.99 0.98 1.83
C 1.50 -1.67 -0.42
H 2.23 -1.66 0.39
C 0.12 1.16 -0.01
O -0.44 2.25 -0.75
H 1.18 1.11 -0.27
O -0.49 -0.22 -1.89
H 1.12 -3.03 -2.06
H -1.60 -0.07 -0.15
H 0.12 -1.25 1.20
O 0.28 -3.67 -0.29
H -2.11 2.94 0.28
C -0.69 -2.65 -0.22
H -0.85 3.36 2.32
H -0.96 4.17 -0.28
H 1.81 -0.96 -1.18
H -1.42 -2.92 0.54
H -0.74 0.65 -2.22
H 0.75 1.16 2.08
C -0.55 -0.12 -0.47
H 0.66 3.51 1.41
C 0.09 -1.37 0.12
H -1.19 -2.53 -1.18
C 1.36 -3.08 -0.99
C -0.30 2.99 1.46
C -0.09 1.48 1.47
H 2.24 -3.71 -0.85

**O[C@@H]([C@@H]1CCOC1)[C@H]1CCCO1, C9H16O3**

Vibrational wavenumbers, cm⁻¹: 38, 64, 81, 92, 124, 224, 229, 245, 291, 329, 430, 461, 547, 561, 596, 677, 694, 783, 844, 849, 876, 898, 922, 936, 946, 954, 960, 993, 1000, 1044, 1049, 1093, 1109, 1121, 1142, 1158, 1172, 1203, 1212, 1216, 1249, 1254, 1268, 1288, 1298, 1311, 1316, 1344, 1347, 1353, 1358, 1368, 1384, 1392, 1404, 1482, 1492, 1497, 1505, 1516, 1531, 1538, 2971, 3006, 3011, 3023, 3028, 3052, 3059, 3081, 3094, 3104, 3109, 3119, 3121, 3138, 3140, 3731
Zero-point energy: 655 kJ/mol
Entropy at 298.15 K (vibrations below 60 cm^-1 counted as 60): 444.2 J/(mol K)
Rotational constants (GHz): 2.363, 0.511, 0.482

28
C9H16O3
C 2.22 2.43 -1.08
H -2.24 0.00 2.00
O -0.04 1.77 -0.89
C 0.76 0.82 -0.17
C -1.88 -2.02 -0.17
H 2.27 0.33 -1.62
H -0.50 -0.21 2.13
H -0.92 -2.44 2.82
H 0.76 2.41 -2.68
H -2.64 -2.25 2.42
H 0.75 1.08 0.89
H 2.92 0.64 -0.01
C 0.81 2.66 -1.62
H 0.50 -2.27 0.49
H -2.97 -2.00 -0.17
H -1.53 -2.45 -1.12
H 0.15 -0.77 -1.43
C -1.40 -0.61 1.68
C 2.17 0.95 -0.72
C -1.29 -0.65 0.14
C 0.15 -0.56 -0.35
H -1.86 0.15 -0.33
O -1.40 -2.85 0.88
O 1.01 -1.47 0.32
H 2.38 3.03 -0.19
C -1.62 -2.08 2.07
H 0.45 3.67 -1.48
H 2.99 2.68 -1.81